Vibrations (calculated, isolated molecules, harmonic)

C1C[C@@H]2CN[C@@H]2CS1, C6H11NS:

Frequencies (harmonic, cm-1): 86, 168, 214, 307, 348, 395, 445, 551, 654, 673, 764, 811, 812, 873, 897, 932, 990, 1005, 1019, 1034, 1066, 1095, 1114, 1136, 1166, 1212, 1224, 1253, 1259, 1278, 1316, 1330, 1352, 1375, 1386, 1406, 1477, 1494, 1508, 1522, 3028, 3031, 3039, 3055, 3068, 3076, 3080, 3094, 3109, 3124, 3544
Zero-point energy: 104.6 kcal/mol
Entropy at 298.15 K (vibrations below 60 cm^-1 counted as 60): 355.0 J/(mol K)
Rotational constants (GHz): 3.328, 1.455, 1.126

CC(=O)N[C@@]1(C#N)CC[C@@H](CN)C[C@H]([P@@](C)CCN)C1, C14H27N4OP:

Frequencies (harmonic, cm-1): 22, 32, 41, 44, 56, 67, 80, 91, 97, 118, 131, 134, 160, 178, 189, 199, 227, 237, 256, 263, 270, 296, 299, 322, 333, 353, 369, 386, 431, 440, 450, 459, 475, 517, 561, 582, 608, 622, 656, 680, 722, 741, 766, 796, 820, 849, 857, 863, 881, 895, 911, 915, 935, 944, 951, 980, 1018, 1020, 1022, 1032, 1058, 1068, 1075, 1110, 1114, 1119, 1122, 1141, 1154, 1180, 1183, 1203, 1219, 1254, 1256, 1278, 1289, 1298, 1312, 1318, 1321, 1332, 1340, 1354, 1378, 1386, 1397, 1400, 1403, 1404, 1424, 1434, 1448, 1472, 1476, 1477, 1486, 1492, 1495, 1496, 1514, 1527, 1531, 1532, 1656, 1660, 1759, 2282, 2969, 2990, 3001, 3010, 3021, 3024, 3030, 3045, 3053, 3056, 3059, 3060, 3066, 3070, 3090, 3098, 3111, 3113, 3116, 3136, 3137, 3160, 3496, 3497, 3584, 3586, 3632
Zero-point energy: 258.0 kcal/mol
Entropy at 298.15 K (vibrations below 60 cm^-1 counted as 60): 678.0 J/(mol K)
Rotational constants (GHz): 0.316, 0.245, 0.172

O=C(CS)Nc1cccc(F)c1, C8H8FNOS:

Frequencies (harmonic, cm-1): 29, 64, 78, 113, 179, 238, 249, 289, 326, 392, 456, 461, 488, 524, 557, 617, 663, 674, 699, 767, 786, 787, 824, 884, 910, 971, 981, 992, 1014, 1019, 1103, 1167, 1185, 1215, 1260, 1276, 1289, 1312, 1353, 1447, 1488, 1522, 1584, 1653, 1662, 1751, 2703, 3079, 3147, 3179, 3203, 3225, 3259, 3562
Zero-point energy: 92.4 kcal/mol
Entropy at 298.15 K (vibrations below 60 cm^-1 counted as 60): 441.7 J/(mol K)
Rotational constants (GHz): 1.834, 0.391, 0.325